Reaction energies (calculated, gas phase, 298.15 K, machine-learned potential, ±0.7 kcal/mol)

reaction: heat of reaction (kcal/mol); ΔG (kcal/mol)
C=Cc1ccnc(C(=O)OC)c1 + hydrogen bromide (Br) = COC(=O)c1cc(C(C)Br)ccn1: -15.8; -4.7
C=Cc1ccnc(C(=O)OC)c1 + methane (C) = ethylene (C=C) + COC(=O)c1cc(C)ccn1: 6.3; 4.9
C=Cc1ccnc(C(=O)OC)c1 + bromine (BrBr) = COC(=O)c1cc(C(Br)CBr)ccn1: -25.5; -13.6
C=Cc1ccnc(C(=O)OC)c1 + nitric acid (O[N+](=O)[O-]) = C=Cc1ccnc(C(=O)OC)c1[N+](=O)[O-] + water (O): -20.3; -18.6
C=Cc1ccnc(C(=O)OC)c1 + water (O) = COC(=O)c1cc(C(C)O)ccn1: -9.9; 1.5
C=Cc1ccnc(C(=O)OC)c1 + hydrogen bromide (Br) = COC(=O)c1cc(CCBr)ccn1: -14.9; -3.7
C=Cc1ccnc(C(=O)OC)c1 + water (O) = COC(=O)c1cc(CCO)ccn1: -7.5; 3.9
C=Cc1ccnc(C(F)(F)F)c1 + hydrogen bromide (Br) = CC(Br)c1ccnc(C(F)(F)F)c1: -15.5; -4.4
C=Cc1ccnc(C(F)(F)F)c1 + water (O) = OCCc1ccnc(C(F)(F)F)c1: -7.4; 4.0
C=Cc1ccnc(C(F)(F)F)c1 + chlorine (ClCl) = C=Cc1ccnc(C(F)(F)F)c1Cl + hydrogen chloride (Cl): -23.8; -22.9
C=Cc1ccnc(C(F)(F)F)c1 + hydrogen chloride (Cl) = FC(F)(F)c1cc(CCCl)ccn1: -12.6; -1.6
C=Cc1ccnc(C(F)(F)F)c1 + methane (C) = ethylene (C=C) + Cc1ccnc(C(F)(F)F)c1: 6.1; 4.7
C=Cc1ccnc(C(F)(F)F)c1 + water (O) = CC(O)c1ccnc(C(F)(F)F)c1: -9.9; 1.5
C=Cc1ccnc(C(F)(F)F)c1 + bromine (BrBr) = FC(F)(F)c1cc(C(Br)CBr)ccn1: -25.2; -13.3
C=Cc1ccnc(C(F)(F)F)c1 + hydrogen bromide (Br) = FC(F)(F)c1cc(CCBr)ccn1: -14.8; -3.6
C=Cc1ccnc(C(N)=O)c1 + nitric acid (O[N+](=O)[O-]) = C=Cc1ccnc(C(N)=O)c1[N+](=O)[O-] + water (O): -19.7; -18.0
C=Cc1ccnc(C(N)=O)c1 + water (O) = NC(=O)c1cc(CCO)ccn1: -7.5; 3.8
C=Cc1ccnc(C(N)=O)c1 + hydrogen chloride (Cl) = NC(=O)c1cc(CCCl)ccn1: -12.8; -1.8
C=Cc1ccnc(C(N)=O)c1 + methane (C) = ethylene (C=C) + Cc1ccnc(C(N)=O)c1: 6.3; 4.9
C=Cc1ccnc(C(N)=O)c1 + chlorine (ClCl) = C=Cc1cc(Cl)nc(C(N)=O)c1 + hydrogen chloride (Cl): -30.5; -29.9
C=Cc1ccnc(C(N)=O)c1 + hydrogen ([H][H]) = CCc1ccnc(C(N)=O)c1: -28.8; -20.2
C=Cc1ccnc(C(N)=O)c1 + bromine (BrBr) = NC(=O)c1cc(C(Br)CBr)ccn1: -25.4; -13.6
C=Cc1ccnc(C(N)=O)c1 + 1,3-butadiene (C=CC=C) = NC(=O)c1cc(C2CC=CCC2)ccn1: -38.1; -23.2
C=Cc1ccnc(C=C)c1 + methane (C) = ethylene (C=C) + C=Cc1cc(C)ccn1: 6.3; 4.9
C=Cc1ccnc(C=C)c1 + nitric acid (O[N+](=O)[O-]) = C=Cc1cc(C=C)c([N+](=O)[O-])cn1 + water (O): -25.6; -23.9
C=Cc1ccnc(C=C)c1 + 1,3-butadiene (C=CC=C) = C=Cc1cc(C2CC=CCC2)ccn1: -38.0; -23.1
C=Cc1ccnc(C=C)c1 + 1,3-butadiene (C=CC=C) = C=Cc1ccnc(C2CC=CCC2)c1: -38.0; -23.3
C=Cc1ccnc(C=C)c1 + hydrogen chloride (Cl) = C=Cc1cc(C(C)Cl)ccn1: -13.9; -3.0
C=Cc1ccnc(C=C)c1 + nitric acid (O[N+](=O)[O-]) = C=Cc1cc(C=C)nc([N+](=O)[O-])c1 + water (O): -29.4; -28.0
C=Cc1ccnc(CC)c1 + water (O) = CCc1cc(C(C)O)ccn1: -9.9; 1.4
C=Cc1ccnc(CC)c1 + chlorine (ClCl) = C=Cc1ccnc(CCCl)c1 + hydrogen chloride (Cl): -29.2; -28.4
C=Cc1ccnc(CC)c1 + water (O) = CCc1cc(CCO)ccn1: -7.7; 3.7
C=Cc1ccnc(CC)c1 + methane (C) = ethylene (C=C) + CCc1cc(C)ccn1: 6.4; 4.9
C=Cc1ccnc(CC)c1 + 1,3-butadiene (C=CC=C) = CCc1cc(C2CC=CCC2)ccn1: -37.9; -22.9
C=Cc1ccnc(CC)c1 + hydrogen ([H][H]) = CCc1ccnc(CC)c1: -28.7; -20.1
C=Cc1ccnc(CC)c1 + nitric acid (O[N+](=O)[O-]) = C=Cc1cc(CC)nc([N+](=O)[O-])c1 + water (O): -29.5; -28.2
C=Cc1ccnc(CC)c1 + hydrogen chloride (Cl) = CCc1cc(CCCl)ccn1: -12.9; -2.4
C=Cc1ccnc(CO)c1 + nitric acid (O[N+](=O)[O-]) = C=Cc1cc(CO)ncc1[N+](=O)[O-] + water (O): -24.6; -22.9
C=Cc1ccnc(CO)c1 = C=Cc1ccnc(C=O)c1 + hydrogen ([H][H]): 17.5; 8.9
C=Cc1ccnc(CO)c1 + hydrogen chloride (Cl) = CC(Cl)c1ccnc(CO)c1: -13.7; -2.8
C=Cc1ccnc(CO)c1 + methane (C) = ethylene (C=C) + Cc1ccnc(CO)c1: 6.3; 4.8
C=Cc1ccnc(CO)c1 + chlorine (ClCl) = C=Cc1ccnc(C(O)Cl)c1 + hydrogen chloride (Cl): -33.5; -32.6
C=Cc1ccnc(CO)c1 + nitric acid (O[N+](=O)[O-]) = C=Cc1ccnc(CO)c1[N+](=O)[O-] + water (O): -23.6; -21.8
C=Cc1ccnc(CO)c1 + hydrogen bromide (Br) = OCc1cc(CCBr)ccn1: -14.7; -4.2
C=Cc1ccnc(CO)c1 + hydrogen chloride (Cl) = OCc1cc(CCCl)ccn1: -12.6; -2.1
C=Cc1ccnc(F)c1 + methane (C) = ethylene (C=C) + Cc1ccnc(F)c1: 6.0; 4.6
C=Cc1ccnc(F)c1 + hydrogen chloride (Cl) = CC(Cl)c1ccnc(F)c1: -13.7; -2.8
C=Cc1ccnc(F)c1 + hydrogen chloride (Cl) = Fc1cc(CCCl)ccn1: -12.7; -2.3
C=Cc1ccnc(F)c1 + hydrogen bromide (Br) = Fc1cc(CCBr)ccn1: -14.8; -4.4
C=Cc1ccnc(F)c1 + water (O) = CC(O)c1ccnc(F)c1: -10.0; 1.4
C=Cc1ccnc(F)c1 + hydrogen ([H][H]) = CCc1ccnc(F)c1: -29.0; -20.4
C=Cc1ccnc(F)c1 + hydrogen bromide (Br) = CC(Br)c1ccnc(F)c1: -15.8; -4.8
C=Cc1ccnc(N(C)C)c1 + hydrogen chloride (Cl) = CN(C)c1cc(CCCl)ccn1: -13.0; -2.5
C=Cc1ccnc(N(C)C)c1 + hydrogen chloride (Cl) = CC(Cl)c1ccnc(N(C)C)c1: -14.1; -3.3
C=Cc1ccnc(N(C)C)c1 + hydrogen bromide (Br) = CC(Br)c1ccnc(N(C)C)c1: -16.2; -5.2
C=Cc1ccnc(N(C)C)c1 + chlorine (ClCl) = C=Cc1ccnc(N(C)CCl)c1 + hydrogen chloride (Cl): -33.1; -31.9
C=Cc1ccnc(N(C)C)c1 + chlorine (ClCl) = C=Cc1cc(N(C)C)ncc1Cl + hydrogen chloride (Cl): -27.8; -27.2
C=Cc1ccnc(N(C)C)c1 + methane (C) = ethylene (C=C) + Cc1ccnc(N(C)C)c1: 6.5; 5.1
C=Cc1ccnc(N(C)C)c1 + hydrogen ([H][H]) = CCc1ccnc(N(C)C)c1: -28.5; -19.9
C=Cc1ccnc(N(C)C)c1 + nitric acid (O[N+](=O)[O-]) = C=Cc1cc(N(C)C)nc([N+](=O)[O-])c1 + water (O): -30.9; -29.7